Computed forces (eV/Å, ±0.009) and positions (Å), a distorted molecule. Atoms in the order of the SMILES, hydrogens last

CCCSC(=O)CC=O:

Energy above the relaxed shape: 2.390 eV

atom	Fx (eV/Å)	Fy (eV/Å)	Fz (eV/Å)	x (Å)	y (Å)	z (Å)
C1	0.037	0.059	-0.023	0.179	-2.192	-2.356
C2	-0.086	-0.030	0.066	-0.390	-1.057	-1.515
C3	0.071	-0.051	-0.186	0.560	0.129	-1.488
S4	0.661	-1.020	1.349	-0.055	1.515	-0.507
C5	3.042	-5.687	0.395	0.398	0.954	1.099
O6	-4.144	7.559	-1.560	1.136	-0.404	1.386
C7	0.510	-0.771	-0.172	-0.005	1.901	2.208
C8	-0.105	-0.250	0.242	-0.901	1.193	3.200
O9	0.021	0.088	-0.072	-1.884	1.700	3.676
H10	-0.016	0.001	0.010	-0.500	-3.042	-2.375
H11	0.000	-0.008	-0.003	0.343	-1.871	-3.386
H12	-0.003	0.003	0.018	1.132	-2.532	-1.954
H13	0.045	0.027	0.002	-0.558	-1.396	-0.493
H14	-0.019	-0.003	-0.031	-1.354	-0.737	-1.913
H15	-0.035	0.035	0.091	1.525	-0.153	-1.068
H16	-0.030	0.023	-0.037	0.719	0.532	-2.488
H17	0.008	-0.036	-0.112	-0.498	2.798	1.841
H18	-0.003	0.012	0.070	0.913	2.177	2.732
H19	0.046	0.049	-0.047	-0.589	0.171	3.467